Isomers, calculated (gas phase, 298.15 K, ±0.3 kcal/mol)

**C7H15Cl**

{"isomer": "C[C@H](Cl)CC(C)(C)C", "delta_h_relative_to_the_lowest_isomer_listed_kcal_per_mol": 0.0}
{"isomer": "CC(C)C[C@H](C)CCl", "delta_h_relative_to_the_lowest_isomer_listed_kcal_per_mol": 1.7}
{"isomer": "C[C@H](CCl)C(C)(C)C", "delta_h_relative_to_the_lowest_isomer_listed_kcal_per_mol": 2.1}
{"isomer": "CC(C)[C@H](C)CCCl", "delta_h_relative_to_the_lowest_isomer_listed_kcal_per_mol": 3.4}

**C7H12FN5O**

{"isomer": "NN[C@]1(Oc2cnc[nH]2)CC[C@H](F)N1", "delta_h_relative_to_the_lowest_isomer_listed_kcal_per_mol": 0.0}
{"isomer": "NN[C@]1(Oc2cnc[nH]2)CC[C@@H](F)N1", "delta_h_relative_to_the_lowest_isomer_listed_kcal_per_mol": 0.6}